# Computed conformers (isolated molecules, atoms numbered as in the SMILES, hydrogens last, ±0.1 kcal/mol)

## CSc1cn[nH]c1C(=O)[C@@](Br)(CF)/C(Cl)=C/c1ccco1

conformer: shape | energy above the lowest (kcal/mol)
1: C1-S2-C3-C4 18°; N6-C7-C8-O9 2°; C7-C8-C10-Br11 69°; C8-C10-C12-F13 72°; C8-C10-C14-Cl15 164° | 0.00
2: C1-S2-C3-C4 -62°; N6-C7-C8-O9 -2°; C7-C8-C10-Br11 69°; C8-C10-C12-F13 72°; C8-C10-C14-Cl15 161° | 1.22
3: C1-S2-C3-C4 5°; N6-C7-C8-O9 0°; C7-C8-C10-Br11 70°; C8-C10-C12-F13 -177°; C8-C10-C14-Cl15 -44° | 1.36
4: C1-S2-C3-C4 75°; N6-C7-C8-O9 -12°; C7-C8-C10-Br11 -172°; C8-C10-C12-F13 -47°; C8-C10-C14-Cl15 -158° | 1.92
5: C1-S2-C3-C4 74°; N6-C7-C8-O9 -6°; C7-C8-C10-Br11 72°; C8-C10-C12-F13 -177°; C8-C10-C14-Cl15 -43° | 2.13

## CSc1cn[nH]c1C(=O)[C@@](Br)(CF)/C(Cl)=C\c1ccco1

1: C1-S2-C3-C4 109°; N6-C7-C8-O9 -154°; C7-C8-C10-Br11 156°; C8-C10-C12-F13 64°; C8-C10-C14-Cl15 -139° | 0.00
2: C1-S2-C3-C4 11°; N6-C7-C8-O9 167°; C7-C8-C10-Br11 79°; C8-C10-C12-F13 -177°; C8-C10-C14-Cl15 145° | 0.98
3: C1-S2-C3-C4 -64°; N6-C7-C8-O9 -14°; C7-C8-C10-Br11 81°; C8-C10-C12-F13 -177°; C8-C10-C14-Cl15 149° | 2.17
4: C1-S2-C3-C4 -61°; N6-C7-C8-O9 -9°; C7-C8-C10-Br11 74°; C8-C10-C12-F13 -177°; C8-C10-C14-Cl15 153° | 2.47
5: C1-S2-C3-C4 71°; N6-C7-C8-O9 -4°; C7-C8-C10-Br11 69°; C8-C10-C12-F13 -65°; C8-C10-C14-Cl15 159° | 3.00

## COCc1c(F)cc(Cl)c(OC)c1C#N

1: C1-O2-C3-C4 -169°; O2-C3-C4-C5 -104°; C8-C10-O11-C12 92° | 0.00
2: C1-O2-C3-C4 71°; O2-C3-C4-C5 75°; C8-C10-O11-C12 91° | 0.07
3: C1-O2-C3-C4 172°; O2-C3-C4-C5 104°; C8-C10-O11-C12 92° | 0.17

## CP(C)c1cccc(N)c1C(C)(C)C

1: C1-P2-C4-C5 55°; C7-C8-N9-H24 148°; C8-C10-C11-C12 -124° | 0.00
2: C1-P2-C4-C5 -29°; C7-C8-N9-H24 -155°; C8-C10-C11-C12 66° | 1.54
3: C1-P2-C4-C5 -94°; C7-C8-N9-H24 -150°; C8-C10-C11-C12 -55° | 1.79

## CNCC(=O)O

1: C1-N2-C3-C4 -87°; N2-C3-C4-O5 163°; C3-C4-O6-H13 3°; hydrogen bond O6-H···N2 1.94 Å | 0.00
2: C1-N2-C3-C4 -70°; N2-C3-C4-O5 -15°; C3-C4-O6-H13 177° | 0.00
3: C1-N2-C3-C4 -163°; N2-C3-C4-O5 22°; C3-C4-O6-H13 -177° | 0.81
4: C1-N2-C3-C4 -156°; N2-C3-C4-O5 -163°; C3-C4-O6-H13 -3°; hydrogen bond O6-H···N2 1.95 Å | 0.88
5: C1-N2-C3-C4 -62°; N2-C3-C4-O5 148°; C3-C4-O6-H13 -178° | 1.27

## COc1cc(O)c(C(F)(F)F)c(C(=O)Oc2ccccc2)c1

1: C1-O2-C3-C4 1°; C4-C5-O6-H27 -172°; C5-C7-C8-F9 92°; C7-C12-C13-O14 -133°; C12-C13-O15-C16 -177° | 0.00
2: C1-O2-C3-C4 1°; C4-C5-O6-H27 -171°; C5-C7-C8-F9 91°; C7-C12-C13-O14 -132°; C12-C13-O15-C16 -180° | 0.21
3: C1-O2-C3-C4 180°; C4-C5-O6-H27 -171°; C5-C7-C8-F9 91°; C7-C12-C13-O14 -133°; C12-C13-O15-C16 180° | 0.42
4: C1-O2-C3-C4 0°; C4-C5-O6-H27 -173°; C5-C7-C8-F9 -142°; C7-C12-C13-O14 46°; C12-C13-O15-C16 -178° | 0.56